**Conformers of FC(F)(F)c1cnc(C#C[C@@H]2CCCN[C@H]3CNC[C@H]23)nc1 (computed, isolated molecules, atoms numbered as in the SMILES, hydrogens last, machine-learned potential, ±0.4 kJ/mol)**

conformer  shape              relative energy (kJ/mol)
1          F1-C2-C5-C6 -33°   0.0
2          F1-C2-C5-C6 92°    1.7
3          F1-C2-C5-C6 -146°  2.6
4          F1-C2-C5-C6 154°   7.5
5          F1-C2-C5-C6 88°    12.9